Conformers, computed (gas phase, atoms numbered as in the SMILES, hydrogens last, ±0.1 kcal/mol):

**CS[C@H]1N[C@@H]2CCCN[C@H]2[C@H](CCO)[C@H]1CC(=O)c1ccccc1**

conformer: shape | relative energy (kcal/mol)
1: C1-S2-C3-N4 107°; C10-C11-C12-C13 70°; C11-C12-C13-O14 -83°; C12-C13-O14-H44 62°; C11-C15-C16-C17 -171°; S2 on C3 axial; C6 on C5 equatorial; N9 on C10 equatorial; C12 on C11 equatorial; C16 on C15 equatorial; N4 on C5 equatorial; C11 on C10 equatorial; hydrogen bond O14-H···N9 1.81 Å | 0.00
2: C1-S2-C3-N4 103°; C10-C11-C12-C13 -52°; C11-C12-C13-O14 -66°; C12-C13-O14-H44 -180°; C11-C15-C16-C17 173°; S2 on C3 axial; C6 on C5 equatorial; N9 on C10 equatorial; C12 on C11 equatorial; C16 on C15 equatorial; N4 on C5 equatorial; C11 on C10 equatorial | 1.06
3: C1-S2-C3-N4 61°; C10-C11-C12-C13 72°; C11-C12-C13-O14 51°; C12-C13-O14-H44 175°; C11-C15-C16-C17 -97°; S2 on C3 axial; C6 on C5 equatorial; N9 on C10 equatorial; C12 on C11 equatorial; C16 on C15 equatorial; N4 on C5 equatorial; C11 on C10 equatorial | 3.44
4: C1-S2-C3-N4 57°; C10-C11-C12-C13 -62°; C11-C12-C13-O14 80°; C12-C13-O14-H44 -180°; C11-C15-C16-C17 -94°; S2 on C3 axial; C6 on C5 equatorial; N9 on C10 equatorial; C12 on C11 equatorial; C16 on C15 equatorial; N4 on C5 equatorial; C11 on C10 equatorial | 4.39
5: C1-S2-C3-N4 53°; C10-C11-C12-C13 -63°; C11-C12-C13-O14 79°; C12-C13-O14-H44 -179°; C11-C15-C16-C17 -91°; S2 on C3 axial; C6 on C5 equatorial; N9 on C10 equatorial; C12 on C11 equatorial; C16 on C15 equatorial; N4 on C5 equatorial; C11 on C10 equatorial | 4.42

**C#C[C@H](N)C(=O)NCC(C)=O**

1: C2-C3-N4-H14 -166°; C2-C3-C5-O6 160°; C3-C5-N7-C8 -179°; C5-N7-C8-C9 -172°; N7-C8-C9-C10 178° | 0.00
2: C2-C3-N4-H14 -41°; C2-C3-C5-O6 -43°; C3-C5-N7-C8 177°; C5-N7-C8-C9 177°; N7-C8-C9-C10 -179° | 0.60
3: C2-C3-N4-H14 39°; C2-C3-C5-O6 -79°; C3-C5-N7-C8 180°; C5-N7-C8-C9 -167°; N7-C8-C9-C10 178° | 0.82
4: C2-C3-N4-H14 47°; C2-C3-C5-O6 -89°; C3-C5-N7-C8 165°; C5-N7-C8-C9 -75°; N7-C8-C9-C10 171°; hydrogen bond N7-H···N4 2.16 Å | 1.00
5: C2-C3-N4-H14 66°; C2-C3-C5-O6 -27°; C3-C5-N7-C8 -167°; C5-N7-C8-C9 77°; N7-C8-C9-C10 -169°; hydrogen bond N7-H···N4 2.14 Å | 1.20

**FC(F)(F)c1ccncc1/C=N\c1ncc[nH]1**

1: F1-C2-C5-C6 -116°; C9-C10-C11-N12 -62°; C11-N12-C13-N14 -14° | 0.00
2: F1-C2-C5-C6 -7°; C9-C10-C11-N12 -79°; C11-N12-C13-N14 -4° | 0.10
3: F1-C2-C5-C6 -124°; C9-C10-C11-N12 -86°; C11-N12-C13-N14 1° | 0.13
4: F1-C2-C5-C6 114°; C9-C10-C11-N12 -92°; C11-N12-C13-N14 10° | 0.17

**O/N=C/c1[nH]cc(C(F)F)c1CO[C@H]1C[C@H]2OCC[C@@H]2O1**

1: H22-O1-N2-C3 -180°; N2-C3-C4-N5 0°; C6-C7-C8-F9 7°; C7-C11-C12-O13 -52°; C11-C12-O13-C14 174° | 0.00
2: H22-O1-N2-C3 180°; N2-C3-C4-N5 -4°; C6-C7-C8-F9 -118°; C7-C11-C12-O13 -79°; C11-C12-O13-C14 -60° | 0.02
3: H22-O1-N2-C3 -180°; N2-C3-C4-N5 -2°; C6-C7-C8-F9 122°; C7-C11-C12-O13 111°; C11-C12-O13-C14 150° | 0.20
4: H22-O1-N2-C3 180°; N2-C3-C4-N5 2°; C6-C7-C8-F9 125°; C7-C11-C12-O13 -147°; C11-C12-O13-C14 88° | 1.28

**O/N=C\c1[nH]cc(C(F)F)c1CO[C@H]1C[C@H]2OCC[C@H]2O1**

1: H22-O1-N2-C3 -179°; N2-C3-C4-N5 3°; C6-C7-C8-F9 0°; C7-C11-C12-O13 51°; C11-C12-O13-C14 100°; hydrogen bond N5-H···O1 2.04 Å | 0.00
2: H22-O1-N2-C3 180°; N2-C3-C4-N5 3°; C6-C7-C8-F9 -121°; C7-C11-C12-O13 67°; C11-C12-O13-C14 133°; hydrogen bond N5-H···O1 2.04 Å | 0.11
3: H22-O1-N2-C3 179°; N2-C3-C4-N5 -3°; C6-C7-C8-F9 -120°; C7-C11-C12-O13 -121°; C11-C12-O13-C14 174°; hydrogen bond N5-H···O1 2.04 Å | 0.17
4: H22-O1-N2-C3 -179°; N2-C3-C4-N5 2°; C6-C7-C8-F9 -3°; C7-C11-C12-O13 124°; C11-C12-O13-C14 -74°; hydrogen bond N5-H···O1 2.04 Å | 1.22
5: H22-O1-N2-C3 179°; N2-C3-C4-N5 -3°; C6-C7-C8-F9 121°; C7-C11-C12-O13 -123°; C11-C12-O13-C14 69°; hydrogen bond N5-H···O1 2.04 Å | 2.60

**CC(=O)OCCCCCC(F)(F)F**

1: C1-C2-O4-C5 -179°; C2-O4-C5-C6 101°; O4-C5-C6-C7 -65°; C5-C6-C7-C8 -69°; C6-C7-C8-C9 170° | 0.00
2: C1-C2-O4-C5 -179°; C2-O4-C5-C6 -82°; O4-C5-C6-C7 -72°; C5-C6-C7-C8 65°; C6-C7-C8-C9 61° | 0.01
3: C1-C2-O4-C5 -179°; C2-O4-C5-C6 82°; O4-C5-C6-C7 54°; C5-C6-C7-C8 61°; C6-C7-C8-C9 176° | 0.04
4: C1-C2-O4-C5 179°; C2-O4-C5-C6 82°; O4-C5-C6-C7 179°; C5-C6-C7-C8 -175°; C6-C7-C8-C9 -64° | 0.18
5: C1-C2-O4-C5 -180°; C2-O4-C5-C6 -179°; O4-C5-C6-C7 64°; C5-C6-C7-C8 -177°; C6-C7-C8-C9 -65° | 0.22